## Enthalpies of homolysis, calculated (isolated molecules, 298.15 K, from a machine-learned potential, ±2 kJ/mol)

### CC(C)COC(=O)NCC(F)(F)F

bond: radicals formed; enthalpy of homolysis (kJ/mol)
C-C: [CH3] + C[CH]COC(=O)NCC(F)(F)F; 375.8
C-C: C[CH]C + [CH2]OC(=O)NCC(F)(F)F; 372.0
C-O: [CH2]C(C)C + [O]C(=O)NCC(F)(F)F; 384.2
C-O: CC(C)C[O] + O=[C]NCC(F)(F)F; 421.3
C-N: CC(C)CO[C]=O + [NH]CC(F)(F)F; 427.4
C-N: CC(C)COC([NH])=O + [CH2]C(F)(F)F; 406.4
C-C: [CH2]NC(=O)OCC(C)C + F[C](F)F; 389.7
C-F: CC(C)COC(=O)NC[C](F)F + [F]; 534.7
C-H: [CH2]C(C)COC(=O)NCC(F)(F)F + [H]; 426.6
C-H: C[C](C)COC(=O)NCC(F)(F)F + [H]; 408.2
C-H: CC(C)[CH]OC(=O)NCC(F)(F)F + [H]; 413.6
N-H: CC(C)COC(=O)[N]CC(F)(F)F + [H]; 458.6
C-H: CC(C)COC(=O)N[CH]C(F)(F)F + [H]; 396.8

### CC(C)COC(=O)NCC1CC1

C-C: [CH3] + C[CH]COC(=O)NCC1CC1; 373.5
C-C: C[CH]C + [CH2]OC(=O)NCC1CC1; 368.6
C-O: [CH2]C(C)C + [O]C(=O)NCC1CC1; 375.8
C-O: CC(C)C[O] + O=[C]NCC1CC1; 414.6
C-N: CC(C)CO[C]=O + [NH]CC1CC1; 424.3
C-N: CC(C)COC([NH])=O + [CH2]C1CC1; 391.4
C-C: [CH2]NC(=O)OCC(C)C + [CH]1CC1; 388.3
C-H: [CH2]C(C)COC(=O)NCC1CC1 + [H]; 425.9
C-H: C[C](C)COC(=O)NCC1CC1 + [H]; 406.2
C-H: CC(C)[CH]OC(=O)NCC1CC1 + [H]; 410.9
N-H: CC(C)COC(=O)[N]CC1CC1 + [H]; 448.4
C-H: CC(C)COC(=O)N[CH]C1CC1 + [H]; 388.4
C-H: CC(C)COC(=O)NC[C]1CC1 + [H]; 446.2
C-H: CC(C)COC(=O)NCC1[CH]C1 + [H]; 454.7

### CC(C)COC(=O)NCCO

C-C: [CH3] + C[CH]COC(=O)NCCO; 376.0
C-C: C[CH]C + [CH2]OC(=O)NCCO; 371.7
C-O: [CH2]C(C)C + [O]C(=O)NCCO; 379.1
C-O: CC(C)C[O] + O=[C]NCCO; 418.1
C-N: CC(C)CO[C]=O + [NH]CCO; 424.0
C-N: CC(C)COC([NH])=O + [CH2]CO; 409.9
C-C: [CH2]NC(=O)OCC(C)C + [CH2]O; 344.4
C-O: [CH2]CNC(=O)OCC(C)C + [OH]; 403.8
C-H: [CH2]C(C)COC(=O)NCCO + [H]; 427.4
C-H: C[C](C)COC(=O)NCCO + [H]; 405.7
C-H: CC(C)[CH]OC(=O)NCCO + [H]; 412.7
N-H: CC(C)COC(=O)[N]CCO + [H]; 449.0
C-H: CC(C)COC(=O)N[CH]CO + [H]; 394.0
C-H: CC(C)COC(=O)NC[CH]O + [H]; 389.1
O-H: CC(C)COC(=O)NCC[O] + [H]; 442.6